**Electron affinities of radicals (calculated, isolated molecules, 298.15 K, ±2 kJ/mol)**

| radical | anion | electron affinity (kJ/mol) |
| --- | --- | --- |
| [N-]=[N+]=NC(=O)[CH]C(=O)OCCc1ccccc1 | [N-]=[N+]=NC(=O)[CH-]C(=O)OCCc1ccccc1 | 314.0 |
| [O]CC=CCCl | [O-]CC=CCCl | 226.0 |